## Conformers (computed, gas phase, atoms numbered as in the SMILES, hydrogens last, ±0.1 kcal/mol)

### C=C[C@@H](Cc1ccccc1)N/C=C\C(C)C

| conformer | shape | energy above the lowest (kcal/mol) |
| --- | --- | --- |
| 1 | C1-C2-C3-C4 117°; C2-C3-C4-C5 179°; C3-C4-C5-C6 74°; C2-C3-N11-C12 69°; C3-N11-C12-C13 141° | 0.00 |
| 2 | C1-C2-C3-C4 117°; C2-C3-C4-C5 179°; C3-C4-C5-C6 72°; C2-C3-N11-C12 69°; C3-N11-C12-C13 138° | 0.14 |
| 3 | C1-C2-C3-C4 -141°; C2-C3-C4-C5 -172°; C3-C4-C5-C6 83°; C2-C3-N11-C12 -70°; C3-N11-C12-C13 -146° | 0.47 |
| 4 | C1-C2-C3-C4 115°; C2-C3-C4-C5 -63°; C3-C4-C5-C6 97°; C2-C3-N11-C12 60°; C3-N11-C12-C13 -148° | 2.29 |
| 5 | C1-C2-C3-C4 -132°; C2-C3-C4-C5 69°; C3-C4-C5-C6 90°; C2-C3-N11-C12 167°; C3-N11-C12-C13 151° | 2.84 |

### C=C[C@@H](Cc1ccccc1)N/C=C\C=O

| conformer | shape | energy above the lowest (kcal/mol) |
| --- | --- | --- |
| 1 | C1-C2-C3-C4 112°; C2-C3-C4-C5 -177°; C3-C4-C5-C6 89°; C2-C3-N11-C12 138°; C3-N11-C12-C13 170°; hydrogen bond N11-H···O15 1.86 Å | 0.00 |
| 2 | C1-C2-C3-C4 115°; C2-C3-C4-C5 -65°; C3-C4-C5-C6 -77°; C2-C3-N11-C12 66°; C3-N11-C12-C13 -177°; hydrogen bond N11-H···O15 1.88 Å | 0.94 |
| 3 | C1-C2-C3-C4 105°; C2-C3-C4-C5 -67°; C3-C4-C5-C6 -77°; C2-C3-N11-C12 145°; C3-N11-C12-C13 173°; hydrogen bond N11-H···O15 1.88 Å | 1.50 |
| 4 | C1-C2-C3-C4 -8°; C2-C3-C4-C5 -69°; C3-C4-C5-C6 125°; C2-C3-N11-C12 140°; C3-N11-C12-C13 174°; hydrogen bond N11-H···O15 1.90 Å | 2.57 |
| 5 | C1-C2-C3-C4 109°; C2-C3-C4-C5 -67°; C3-C4-C5-C6 -79°; C2-C3-N11-C12 -70°; C3-N11-C12-C13 176°; hydrogen bond N11-H···O15 1.88 Å | 2.65 |

### C=C[C@@H](Cc1ccccc1)N/C=C/CN

| conformer | shape | energy above the lowest (kcal/mol) |
| --- | --- | --- |
| 1 | C1-C2-C3-C4 116°; C2-C3-C4-C5 -179°; C3-C4-C5-C6 76°; C2-C3-N11-C12 67°; C3-N11-C12-C13 144° | 0.00 |
| 2 | C1-C2-C3-C4 113°; C2-C3-C4-C5 65°; C3-C4-C5-C6 91°; C2-C3-N11-C12 68°; C3-N11-C12-C13 16° | 0.26 |
| 3 | C1-C2-C3-C4 108°; C2-C3-C4-C5 63°; C3-C4-C5-C6 87°; C2-C3-N11-C12 168°; C3-N11-C12-C13 -16° | 0.45 |
| 4 | C1-C2-C3-C4 112°; C2-C3-C4-C5 -71°; C3-C4-C5-C6 -76°; C2-C3-N11-C12 156°; C3-N11-C12-C13 12° | 0.49 |
| 5 | C1-C2-C3-C4 -118°; C2-C3-C4-C5 -59°; C3-C4-C5-C6 108°; C2-C3-N11-C12 73°; C3-N11-C12-C13 10° | 0.98 |

### C=C[C@@H](Cc1ccccc1)N/C=C\CN

| conformer | shape | energy above the lowest (kcal/mol) |
| --- | --- | --- |
| 1 | C1-C2-C3-C4 -112°; C2-C3-C4-C5 -174°; C3-C4-C5-C6 -113°; C2-C3-N11-C12 76°; C3-N11-C12-C13 160°; hydrogen bond N11-H···N15 2.10 Å | 0.00 |
| 2 | C1-C2-C3-C4 110°; C2-C3-C4-C5 54°; C3-C4-C5-C6 -95°; C2-C3-N11-C12 59°; C3-N11-C12-C13 158°; hydrogen bond N11-H···N15 2.13 Å | 1.15 |
| 3 | C1-C2-C3-C4 115°; C2-C3-C4-C5 179°; C3-C4-C5-C6 76°; C2-C3-N11-C12 67°; C3-N11-C12-C13 149° | 1.40 |
| 4 | C1-C2-C3-C4 111°; C2-C3-C4-C5 -177°; C3-C4-C5-C6 -108°; C2-C3-N11-C12 121°; C3-N11-C12-C13 167°; hydrogen bond N11-H···N15 2.14 Å | 1.47 |
| 5 | C1-C2-C3-C4 116°; C2-C3-C4-C5 179°; C3-C4-C5-C6 74°; C2-C3-N11-C12 69°; C3-N11-C12-C13 143° | 1.59 |